Bond strengths (calculated, isolated molecules, 298.15 K, machine-learned potential, ±0.02 eV):

CCNC(=O)Cc1ccc(F)cc1:

bond,radicals formed,bond dissociation enthalpy (eV)
C-C,CCN[C]=O + [CH2]c1ccc(F)cc1,3.307
C-C,[CH3] + [CH2]NC(=O)Cc1ccc(F)cc1,3.626
C-H,CCNC(=O)[CH]c1ccc(F)cc1 + [H],3.853
C-H,C[CH]NC(=O)Cc1ccc(F)cc1 + [H],4.081
C-N,[CH2]C + [NH]C(=O)Cc1ccc(F)cc1,4.195
C-N,CC[NH] + O=[C]Cc1ccc(F)cc1,4.251
C-C,[CH2]C(=O)NCC + Fc1cc[c]cc1,4.370
C-H,[CH2]CNC(=O)Cc1ccc(F)cc1 + [H],4.436
N-H,CC[N]C(=O)Cc1ccc(F)cc1 + [H],4.701
C-H,CCNC(=O)Cc1[c]cc(F)cc1 + [H],4.907
C-H,CCNC(=O)Cc1c[c]c(F)cc1 + [H],4.997
C-F,CCNC(=O)Cc1cc[c]cc1 + [F],5.483

N=C(O)Cc1ccc([N+](=O)[O-])cc1:

bond,radicals formed,bond dissociation enthalpy (eV)
C-N,N=C(O)Cc1cc[c]cc1 + O=[N+][O-],3.177
C-C,N=[C]O + [CH2]c1ccc([N+](=O)[O-])cc1,3.575
C-H,N=C(O)[CH]c1ccc([N+](=O)[O-])cc1 + [H],3.781
C-C,[CH2]C(=N)O + O=[N+]([O-])c1cc[c]cc1,4.212
N-H,[N]=C(O)Cc1ccc([N+](=O)[O-])cc1 + [H],4.331
O-H,N=C([O])Cc1ccc([N+](=O)[O-])cc1 + [H],4.408
C-O,N=[C]Cc1ccc([N+](=O)[O-])cc1 + [OH],4.707
C-H,N=C(O)Cc1[c]cc([N+](=O)[O-])cc1 + [H],4.931
C-H,N=C(O)Cc1c[c]c([N+](=O)[O-])cc1 + [H],5.017

N#CNC(=S)N[N+](=O)[O-]:

bond,radicals formed,bond dissociation enthalpy (eV)
N-N,N#CNC([NH])=S + O=[N+][O-],1.447
C-N,N#C[NH] + O=[N+]([O-])N[C]=S,3.348
N-H,N#CNC(=S)[N][N+](=O)[O-] + [H],3.799
C-N,N#CN[C]=S + [NH][N+](=O)[O-],3.842
N-H,N#C[N]C(=S)N[N+](=O)[O-] + [H],3.891
C-N,[C]#N + [NH]C(=S)N[N+](=O)[O-],4.351